Calculated positions (Å) and forces (eV/Å, ±0.009), one bond to hydrogen stretched or pressed. Atoms in the order of the SMILES, hydrogens last

molecule                          bond     relaxed length (Å)  length (Å)  force on H, away from its neighbour (eV/Å)  energy above the relaxed shape (eV)
O/C=C/[C@H]1C[C@@H]1c1ccc(Cl)cc1  C3–H16   1.088               0.957       6.435                                       0.367
CC(=O)CC[C@H](O)[C@H](O)Cl        O7–H19   0.966               1.062       -3.339                                      0.181
CC(=O)CCOS(=O)(=O)O               C1–H11   1.085               0.998       3.802                                       0.151
C[C@H]1COC(=O)[C@@H]1Cc1ccccc1    C14–H28  1.081               1.406       -4.818                                      1.049

O/C=C/[C@H]1C[C@@H]1c1ccc(Cl)cc1

atom x y z Fx Fy Fz
O1 -2.245 -3.855 1.428 -0.015 0.027 0.005
C2 -1.662 -2.687 1.040 0.166 0.019 -0.063
C3 -2.224 -1.480 1.074 5.794 -0.630 -1.988
C4 -1.534 -0.244 0.636 0.124 -0.021 -0.029
C5 -1.001 0.727 1.650 -0.008 0.014 0.009
C6 -0.043 -0.086 0.813 -0.005 0.013 -0.020
C7 0.786 0.557 -0.236 -0.030 0.005 0.013
C8 2.080 0.096 -0.471 0.026 -0.015 0.004
C9 2.890 0.672 -1.444 -0.035 0.015 0.007
C10 2.394 1.727 -2.195 0.040 -0.008 -0.005
Cl11 3.392 2.457 -3.408 -0.003 -0.002 -0.002
C12 1.110 2.209 -1.983 -0.018 -0.001 0.003
C13 0.316 1.623 -1.007 -0.016 0.015 0.004
H14 -3.141 -3.671 1.722 -0.003 -0.022 0.002
H15 -0.655 -2.851 0.687 0.009 -0.029 0.004
H16 -3.125 -1.393 1.385 -6.058 0.633 2.078
H17 -1.925 0.211 -0.267 -0.006 0.001 -0.008
H18 -1.068 1.783 1.433 0.000 -0.006 0.005
H19 -1.093 0.458 2.691 0.003 0.001 0.000
H20 0.453 -0.892 1.335 0.002 -0.004 -0.003
H21 2.466 -0.726 0.118 0.000 0.003 -0.008
H22 3.892 0.310 -1.617 0.016 -0.007 -0.007
H23 0.740 3.032 -2.576 0.001 0.003 -0.002
H24 -0.683 2.010 -0.850 0.017 -0.006 -0.002

CC(=O)CC[C@H](O)[C@H](O)Cl

atom x y z Fx Fy Fz
C1 0.464 2.760 1.746 0.011 0.017 -0.020
C2 0.461 1.726 0.655 -0.079 -0.036 0.017
O3 1.451 1.506 -0.013 0.076 0.006 -0.011
C4 -0.842 0.983 0.438 0.024 0.009 -0.009
C5 -0.807 -0.021 -0.706 -0.006 -0.006 -0.009
C6 -0.210 -1.355 -0.302 0.092 0.061 -0.043
O7 1.070 -1.250 0.287 1.594 2.500 -1.318
C8 -0.144 -2.382 -1.431 -0.021 -0.008 0.008
O9 0.458 -3.537 -0.994 -0.019 0.011 -0.020
Cl10 0.762 -1.688 -2.848 0.003 0.002 -0.003
H11 1.417 3.277 1.764 0.009 0.009 0.001
H12 0.294 2.271 2.705 -0.006 -0.015 0.006
H13 -0.348 3.472 1.599 -0.003 0.000 -0.005
H14 -1.114 0.507 1.384 -0.002 -0.002 0.013
H15 -1.607 1.743 0.258 0.006 -0.005 0.005
H16 -1.821 -0.202 -1.065 -0.020 0.010 -0.008
H17 -0.239 0.396 -1.538 -0.005 -0.006 0.002
H18 -0.847 -1.819 0.458 -0.002 -0.009 0.018
H19 1.568 -0.427 -0.164 -1.669 -2.549 1.372
H20 -1.127 -2.629 -1.820 0.003 -0.005 -0.007
H21 1.210 -3.254 -0.457 0.013 0.015 0.010

CC(=O)CCOS(=O)(=O)O

atom x y z Fx Fy Fz
C1 -0.884 2.364 -1.205 3.324 -0.046 1.379
C2 -0.654 1.085 -0.455 0.116 0.038 0.036
O3 -1.432 0.155 -0.548 -0.032 0.000 -0.014
C4 0.592 1.025 0.400 0.015 -0.016 -0.010
C5 0.831 -0.316 1.048 -0.038 -0.015 0.034
O6 1.043 -1.259 -0.021 -0.003 0.008 -0.008
S7 0.440 -2.709 0.169 0.015 0.012 0.003
O8 0.860 -3.251 1.406 -0.001 -0.007 0.010
O9 0.702 -3.367 -1.051 -0.001 -0.004 -0.013
O10 -1.079 -2.384 0.321 -0.016 0.000 0.003
H11 -1.805 2.372 -1.590 -3.507 0.036 -1.469
H12 -0.154 2.429 -2.013 0.049 0.000 0.042
H13 -0.732 3.227 -0.559 0.057 -0.008 0.019
H14 0.509 1.798 1.168 -0.001 -0.003 -0.003
H15 1.446 1.305 -0.222 -0.019 0.000 0.007
H16 1.719 -0.305 1.675 0.010 0.000 0.005
H17 -0.023 -0.623 1.650 0.030 0.007 -0.021
H18 -1.297 -1.544 -0.140 0.001 -0.003 -0.001

C[C@H]1COC(=O)[C@@H]1Cc1ccccc1

atom x y z Fx Fy Fz
C1 1.418 0.671 -2.329 0.008 -0.022 0.017
C2 1.101 0.938 -0.871 -0.010 0.003 -0.027
C3 1.936 2.053 -0.255 0.034 -0.026 0.023
O4 1.175 2.537 0.865 -0.021 -0.006 0.005
C5 -0.132 2.221 0.702 0.039 0.005 -0.029
O6 -0.972 2.543 1.491 -0.006 0.093 0.008
C7 -0.308 1.451 -0.596 0.001 0.011 0.008
C8 -1.446 0.432 -0.551 -0.011 -0.028 -0.020
C9 -1.160 -0.761 0.322 -0.123 0.336 0.059
C10 -0.701 -1.955 -0.239 0.001 -0.015 0.059
C11 -0.403 -3.053 0.560 0.018 -0.037 -0.019
C12 -0.559 -2.971 1.939 -0.005 0.066 -0.078
C13 -1.021 -1.788 2.508 -0.090 0.202 0.210
C14 -1.321 -0.692 1.707 -1.404 3.458 1.793
H15 1.239 1.560 -2.934 0.001 0.008 0.001
H16 2.460 0.376 -2.458 -0.007 0.004 -0.005
H17 0.797 -0.135 -2.721 0.000 0.007 0.000
H18 1.255 0.029 -0.285 0.004 -0.003 0.008
H19 2.081 2.876 -0.958 0.001 0.016 -0.008
H20 2.902 1.727 0.122 -0.021 0.008 -0.009
H21 -0.555 2.211 -1.348 -0.002 -0.004 -0.004
H22 -1.648 0.092 -1.567 0.002 0.004 -0.013
H23 -2.338 0.947 -0.195 0.004 -0.010 0.013
H24 -0.585 -2.025 -1.314 -0.004 0.016 0.015
H25 -0.052 -3.970 0.107 -0.006 0.010 0.003
H26 -0.329 -3.821 2.563 -0.004 -0.007 0.028
H27 -1.153 -1.720 3.579 0.005 -0.016 -0.017
H28 -1.787 0.500 2.288 1.595 -4.072 -2.021